Geometry, computed (isolated molecules, Å, at the energy minimum):

27
C10H15NO
C 0.066 -1.847 1.613
H 2.090 3.393 -1.682
H -1.267 0.948 0.065
H 1.684 -3.001 0.623
O 0.461 2.225 -1.157
C 0.350 -0.134 -0.831
H 1.928 -1.614 -1.311
C -0.876 -0.069 0.087
H -1.574 -2.015 -0.584
C 1.183 -1.358 -0.566
H 0.541 -1.999 2.584
H -0.743 -2.583 1.568
C -0.493 -0.432 1.521
H 2.112 1.001 -1.337
C 1.212 1.115 -0.720
H 0.264 0.275 1.867
H -1.355 -0.320 2.179
H 1.504 3.606 -0.018
H 0.005 -0.168 -1.870
H 0.551 4.230 -1.382
H 1.541 1.263 0.316
N -4.058 -1.090 1.099
H -2.275 -0.660 -1.455
C -3.142 -1.059 0.394
C 1.197 3.422 -1.052
C -1.963 -1.002 -0.468
C 1.055 -2.125 0.520

Structure: COC[C@H]1C=CCC[C@@H]1CC#N

29
C10H16O3
H 0.105 1.873 1.106
H 1.715 0.293 0.219
C 1.497 -1.004 -1.453
O 0.351 -0.694 2.036
H 1.158 2.019 -1.575
C -1.731 0.848 1.359
H -2.571 1.026 3.011
H 1.266 -2.119 0.871
C 0.244 1.483 -1.848
C 0.922 -0.305 -0.249
H -1.211 2.400 0.075
H 1.734 -1.183 -3.521
H -0.441 -1.809 0.489
H -0.510 2.236 -2.082
H -0.261 -1.016 3.934
C 0.507 0.613 -3.070
H 1.037 1.182 -3.836
H -0.442 0.308 -3.521
H 2.105 -1.882 -1.264
C -0.209 -1.561 2.995
O -2.428 -0.088 1.056
C 1.300 -0.608 -2.712
O -1.856 1.477 2.545
C -0.215 0.637 -0.663
H 0.412 -2.451 3.130
C -0.711 1.515 0.480
H -1.215 -1.871 2.695
C 0.503 -1.336 0.786
H -1.055 0.018 -0.995

Structure: COC[C@H]1C=CCC[C@@H]1CC(=O)O

26
C9H15ClO
C 1.598 -0.507 -0.703
C -0.438 1.463 0.695
H -1.071 -0.413 1.451
C -0.158 0.006 1.027
H 0.410 1.946 0.218
H -2.847 -1.291 -2.807
O -2.087 -0.781 -0.948
H -4.012 -0.784 -1.563
H 0.111 -1.848 0.014
Cl -0.806 2.420 2.165
H 2.258 1.536 1.583
C -3.027 -0.596 -1.981
C 2.531 0.057 0.068
H 1.136 -1.230 2.192
C -0.772 -0.553 -1.397
H -0.676 0.470 -1.787
H -1.313 1.555 0.061
H -2.989 0.426 -2.370
H 3.516 0.242 -0.343
C 0.989 -0.161 2.025
C 0.191 -0.787 -0.245
H 1.850 -0.787 -1.721
C 2.284 0.445 1.496
H 0.725 0.285 2.982
H 3.126 0.122 2.111
H -0.529 -1.236 -2.221

Structure: COC[C@H]1C=CCC[C@H]1CCl

23
C8H13FO
C 0.685 0.138 -1.544
C -0.203 0.447 -0.370
H -0.424 -2.791 -2.516
H -1.628 -2.691 -0.248
H 0.904 2.223 0.131
H 0.671 3.354 2.266
C 0.762 -1.065 -2.114
C 0.514 1.329 0.634
H -1.516 -0.573 0.994
O -0.405 1.700 1.636
C -1.194 -1.826 -0.749
H 0.992 1.848 3.156
C 0.217 2.440 2.660
C -0.040 -2.245 -1.653
H 1.360 0.788 1.072
H 1.443 -1.214 -2.943
H -1.982 -1.357 -1.341
H 0.616 -2.937 -1.119
C -0.731 -0.821 0.282
H -1.078 1.010 -0.715
H 1.290 0.952 -1.928
F 0.298 -1.414 1.026
H -0.550 2.704 3.382

Structure: COC[C@H]1C=CCC[C@H]1F